Calculated tautomers (gas phase, 298.15 K, ±2 kJ/mol)

| tautomer A | tautomer B | ΔH (A to B) (kJ/mol) | ΔG (A to B) (kJ/mol) | B at equilibrium (%) |
| --- | --- | --- | --- | --- |
| CC(=O)OC(CC=O)C(C)(C)C | C=C(O)OC(CC=O)C(C)(C)C | 104.5 | 112.9 | <1 |
| CC(=O)OC(CC=O)C(C)(C)C | C=C(O)OC(C=CO)C(C)(C)C | 136.2 | 143.3 | <1 |
| CC(=O)OC(CC=O)C(C)(C)C | CC(=O)OC(C=CO)C(C)(C)C | 12.6 | 17.2 | <1 |